Isomers, calculated (gas phase, 298.15 K)

**C14H20F2NO2P (±0.3 kcal/mol)**

isomer: relative enthalpy (kcal/mol)
CP(C)c1cnc(C(F)F)c(CC[C@H](CO)[C@H]2CO2)c1: 2.0
CP(C)c1cnc(C(F)F)c(CC[C@H](CO)[C@@H]2CO2)c1: 0.0

**C10H20ClN6O2P (±0.9 kcal/mol)**

C[P@](CCl)[C@](CN)(CCCO)n1nnc(C(=O)CN)n1: 0.0
CN[C@H](NN)[C@H](C)c1nonc1[P@@](C)[C@H](Cl)NC(C)=O: 22.7

**C8H14O3Si (±0.5 kcal/mol)**

CC(=O)C(=O)CC(=O)[Si](C)(C)C: 0.0
C#CCOC(=O)OC[Si](C)(C)C: 27.6

**C8H14NOP (±0.2 kcal/mol)**

C=C[C@H](C=O)N/C=C\P(C)C: 2.2
C=C[C@H](C=O)N/C=C/P(C)C: 0.0

**C5H6FNO2 (±0.19 kcal/mol)**

C=C(/C=C\CF)[N+](=O)[O-]: 1.2
C=C(/C=C/CF)[N+](=O)[O-]: 0.0

**C6H8O (±0.17 kcal/mol)**

C#C/C=C/CCO: 0.0
C#C/C=C\CCO: 0.0

**C14H19N3O7 (±0.3 kcal/mol)**

CN[C@H]1NCC[C@H](O[C@H](c2ccoc2C(C)=O)[N+](=O)[O-])[C@H]1C(=O)O: 0.0
CN[C@H]1NCC[C@H](O[C@@H](c2ccoc2C(C)=O)[N+](=O)[O-])[C@@H]1C(=O)O: 1.9
CN[C@H]1NCC[C@H](O[C@@H](c2ccoc2C(C)=O)[N+](=O)[O-])[C@H]1C(=O)O: 3.5
CN[C@H]1NCC[C@H](O[C@H](c2ccoc2C(C)=O)[N+](=O)[O-])[C@@H]1C(=O)O: 3.6

**C6H12O5S (±0.2 kcal/mol)**

O=S(=O)(O)O[C@H]1CCC[C@@H](O)C1: 0.2
O=S(=O)(O)O[C@H]1CCC[C@H](O)C1: 0.0